**Computed enthalpies of isomers (isolated molecules, 298.15 K, ±0.2 kcal/mol)**

C12H20O

isomer: enthalpy above the lowest of these (kcal/mol)
C=C[C@H](C[C@@H](C=C)C1CCC1)OC: 0.0
C=C[C@@H](C[C@@H](C=C)C1CCC1)OC: 1.8

C7H10ClNO2

CC(=O)C/C=N\C(=O)CCCl: 0.0
CC(=O)C/C=N/C(=O)CCCl: 0.4